**Computed geometry (gas phase, Å, at the energy minimum)**

20
C6H9N3O2
H -2.751 -0.160 1.743
H -0.788 -0.024 -2.623
C -1.760 0.016 1.365
H 1.232 1.049 1.314
C 0.191 0.402 -2.411
H 0.072 1.475 -2.270
N 0.332 0.642 1.123
O 0.470 1.802 3.524
C 0.967 -1.764 -1.390
H 1.405 -2.244 -0.516
O -1.596 1.277 3.983
H 1.617 -1.942 -2.245
N -1.346 -0.406 0.135
N -0.617 1.290 3.253
H 0.838 0.236 -3.272
H 0.000 -2.225 -1.583
H 1.761 0.186 -0.961
C -0.085 -0.016 0.016
C 0.787 -0.262 -1.172
C -0.729 0.666 1.986
SMILES: CC(C)c1ncc([N+](=O)[O-])[nH]1